Calculated heats of reaction (isolated molecules, 298.15 K, ±3 kJ/mol)

| reaction | type | reaction enthalpy (kJ/mol) | ΔG (kJ/mol) |
| --- | --- | --- | --- |
| C=Cc1cc(C=C)on1 + Cl (hydrogen chloride) → C=Cc1cc(C(C)Cl)no1 | addition of hydrogen chloride to the C=C bond | -56.8 | -12.9 |
| C=Cc1cc(CC)no1 + C=CC=C (1,3-butadiene) → CCc1cc(C2CC=CCC2)on1 | Diels-Alder reaction with 1,3-butadiene | -158.1 | -96.7 |